# Electron affinities of radicals, calculated (isolated molecules, 298.15 K, machine-learned potential, ±0.02 eV)

radical	anion	electron affinity (eV)
N#C[CH]C=CN=[N+]=[N-]	N#C[CH-]C=CN=[N+]=[N-]	1.964
[CH2]S(=O)C=CN=[N+]=[N-]	[CH2-]S(=O)C=CN=[N+]=[N-]	2.146
[CH2]S(=O)(=O)C=CN=[N+]=[N-]	[CH2-]S(=O)(=O)C=CN=[N+]=[N-]	2.529
[N-]=[N+]=NC=CC([NH])=O	[N-]=[N+]=NC=CC([NH-])=O	3.149
[N-]=[N+]=NC=CB([O])O	[N-]=[N+]=NC=CB([O-])O	3.385